# Acidities of COC(=O)NCCN (calculated, isolated molecules, 298.15 K, machine-learned potential, ±1.9 kJ/mol)

{"ion_formed": "COC(=O)[N-]CCN", "atom": "N", "deprotonation_enthalpy_kj_per_mol": 1497}
{"ion_formed": "COC(=O)NCC[NH-]", "atom": "N", "deprotonation_enthalpy_kj_per_mol": 1600}